Computed acidities of N#Cc1ccc(N)o1 (gas phase, 298.15 K, ±0.02 eV):

ion formed: atom | deprotonation enthalpy (eV)
- N#Cc1ccc([NH-])o1: N | 14.914